**Computed bond dissociation enthalpies (isolated molecules, 298.15 K, from a machine-learned potential, ±0.5 kcal/mol)**

c1ccc(On2ccnn2)cc1:

bond,radicals formed,bond dissociation enthalpy (kcal/mol)
N-O,phenoxy radical ([O]c1ccccc1) + C1=CN=N[N]1,38.3
C-O,phenyl radical ([c]1ccccc1) + [O]n1ccnn1,78.1
C-H,[c]1cccc(On2ccnn2)c1 + hydrogen atom ([H]),113.1
C-H,[c]1ccc(On2ccnn2)cc1 + hydrogen atom ([H]),113.9
C-H,[c]1ccccc1On1ccnn1 + hydrogen atom ([H]),115.1
C-H,[c]1cn(Oc2ccccc2)nn1 + hydrogen atom ([H]),119.1
C-H,[c]1cnnn1Oc1ccccc1 + hydrogen atom ([H]),122.6

NS(=O)(=O)C(F)(F)c1nnc(CC(O)O)[nH]1:

bond,radicals formed,bond dissociation enthalpy (kcal/mol)
C-S,N[S](=O)=O + OC(O)Cc1nnc([C](F)F)[nH]1,66.7
N-S,amino radical ([NH2]) + O=[S](=O)C(F)(F)c1nnc(CC(O)O)[nH]1,81.5
C-C,[CH2]c1nnc(C(F)(F)S(N)(=O)=O)[nH]1 + O[CH]O,85.2
C-H,NS(=O)(=O)C(F)(F)c1nnc([CH]C(O)O)[nH]1 + hydrogen atom ([H]),92.5
C-H,NS(=O)(=O)C(F)(F)c1nnc(C[C](O)O)[nH]1 + hydrogen atom ([H]),97.3
C-O,NS(=O)(=O)C(F)(F)c1nnc(C[CH]O)[nH]1 + hydroxyl radical ([OH]),100.8
O-H,NS(=O)(=O)C(F)(F)c1nnc(CC([O])O)[nH]1 + hydrogen atom ([H]),107.5
N-H,NS(=O)(=O)C(F)(F)C1=NN=C(CC(O)O)[N]1 + hydrogen atom ([H]),108.2
C-F,NS(=O)(=O)[C](F)c1nnc(CC(O)O)[nH]1 + fluorine atom ([F]),109.1
N-H,[NH]S(=O)(=O)C(F)(F)c1nnc(CC(O)O)[nH]1 + hydrogen atom ([H]),110.9
C-C,NS(=O)(=O)[C](F)F + OC(O)Cc1nn[c][nH]1,113.6
C-C,NS(=O)(=O)C(F)(F)c1nn[c][nH]1 + [CH2]C(O)O,118.0

N#CC(N)C(=O)NCO:

bond,radicals formed,bond dissociation enthalpy (kcal/mol)
C-C,N#C[CH]N + O=[C]NCO,70.8
C-N,N#C[CH]C(=O)NCO + amino radical ([NH2]),75.3
C-H,N#C[C](N)C(=O)NCO + hydrogen atom ([H]),81.4
C-O,[CH2]NC(=O)C(N)C#N + hydroxyl radical ([OH]),92.3
C-H,N#CC(N)C(=O)N[CH]O + hydrogen atom ([H]),92.5
C-N,N#CC(N)C([NH])=O + [CH2]O,100.4
C-N,N#CC(N)[C]=O + [NH]CO,101.0
C-C,[C]#N + N[CH]C(=O)NCO,101.2
N-H,N#CC([NH])C(=O)NCO + hydrogen atom ([H]),102.8
O-H,N#CC(N)C(=O)NC[O] + hydrogen atom ([H]),107.7
N-H,N#CC(N)C(=O)[N]CO + hydrogen atom ([H]),112.1